## Geometry, computed (gas phase, Å, at the energy minimum)

19
C7H9NO2
H -0.59 1.04 -1.93
C -0.50 0.87 0.18
H 2.58 -0.47 0.90
C 1.87 0.35 0.80
H -0.87 1.23 1.14
C 0.56 -0.18 0.23
C -0.69 -2.16 0.67
H -2.00 -3.03 -0.67
O -1.87 2.37 -1.10
C 2.45 1.38 -0.05
C -0.95 1.38 -0.96
O 0.22 -1.25 1.11
H -2.14 2.67 -0.23
H 0.74 -0.57 -0.78
H -0.83 -2.92 1.43
H -1.23 -1.45 -1.26
H 1.69 0.76 1.80
C -1.33 -2.20 -0.50
N 2.90 2.18 -0.76
SMILES: C=CO[C@@H](/C=C/O)CC#N

19
C7H9NO2
C -0.96 -1.68 -0.37
H 0.81 2.57 2.33
C 0.63 0.76 -1.97
N -1.35 -3.15 1.77
O 1.84 0.22 -1.74
H -0.18 -2.12 -0.98
H 0.62 1.37 -2.86
H -1.37 1.12 -1.56
H -0.45 2.14 1.04
C 1.02 0.69 1.51
H -1.88 -1.66 -0.95
H 1.91 0.43 2.07
O 0.67 -0.36 0.69
C -0.48 0.61 -1.23
H 1.81 -0.22 -0.88
C -1.17 -2.51 0.82
H -1.31 0.16 0.69
C -0.57 -0.25 -0.00
C 0.41 1.86 1.63
SMILES: C=CO[C@@H](/C=C\O)CC#N

24
C7H13NO3
H 2.31 1.28 -1.65
N -1.00 0.47 0.63
C -2.21 0.10 0.47
C 1.17 -0.28 0.28
H -3.94 1.25 0.11
H -4.96 0.92 2.36
C 2.01 -1.33 -0.38
H -3.53 0.04 2.90
C -3.31 0.99 0.96
C -4.14 0.28 2.03
O 1.60 0.68 0.87
O 4.07 0.69 -0.74
H 3.23 -1.58 -2.12
H 3.58 0.85 0.08
C 3.10 0.53 -1.75
H 1.65 -0.88 -2.47
H -4.57 -0.64 1.65
H 3.60 0.71 -2.70
H -2.45 -0.85 0.01
C 2.49 -0.86 -1.77
H 2.87 -1.49 0.25
H 1.45 -2.26 -0.47
O -0.15 -0.54 0.09
H -2.87 1.90 1.35
SMILES: CC/C=N/OC(=O)CCCO